# Electron affinities of radicals, calculated (isolated molecules, 298.15 K, ±0.02 eV)

radical: anion; electron affinity (eV)
C[N]Cc1ncsn1: C[N-]Cc1ncsn1; 1.095
C[N]Cc1ncns1: C[N-]Cc1ncns1; 1.501